## Geometry and vibrations of CNC(=S)NCF, C3H7FN2S (calculated, gas phase, Å, at the energy minimum)

14
C3H7FN2S
C -1.39 0.67 -1.36
H -1.92 -0.14 -0.86
H 1.08 -2.46 0.90
C 1.18 -1.42 1.20
H 0.21 -0.98 -0.62
F -0.68 0.05 -2.40
N 0.38 -0.62 0.30
H 2.22 -1.13 1.17
H 0.82 -1.30 2.22
N -0.53 1.34 -0.47
S 0.95 1.57 1.70
H -2.07 1.38 -1.81
C 0.25 0.71 0.47
H -0.50 2.34 -0.45

Harmonic vibrations (cm^-1): 69, 111, 149, 176, 256, 282, 347, 445, 489, 574, 623, 659, 753, 966, 1055, 1103, 1159, 1177, 1204, 1274, 1320, 1382, 1438, 1473, 1485, 1511, 1522, 1550, 1583, 3050, 3082, 3126, 3156, 3162, 3606, 3665
Zero-point energy: 293 kJ/mol
Entropy at 298.15 K (vibrations below 60 cm^-1 counted as 60): 373.6 J/(mol K)
Rotational constants (GHz): 3.357, 1.430, 1.054